# Reaction energies, calculated (isolated molecules, 298.15 K, machine-learned potential, ±3 kJ/mol)

| reaction | reaction enthalpy (kJ/mol) | ΔG (kJ/mol) |
| --- | --- | --- |
| CSCOC(=O)C(O)C#N + OO = CS(=O)COC(=O)C(O)C#N + O | -202 | -192 |
| CSCOC(=O)C(O)C#N + ClCl = CSC(Cl)OC(=O)C(O)C#N + Cl | -106 | -104 |
| CSCOC(=O)C(O)C#N + C = CC#N + CSCOC(=O)CO | -12 | -20 |
| CSCOC(=O)C(O)C#N = CSCOC(=O)C(=O)C#N + [H][H] | 119 | 80 |
| CSCOC(=O)C(O)C#N + C = C#N + CSCOC(=O)C(C)O | 6 | 3 |
| CSCOC(=O)C(O)C#N + O = CSCO + N#CC(O)C(=O)O | 16 | 8 |
| CSCOC(=O)C(O)C#N + ClCl = N#CC(O)C(=O)OCSCCl + Cl | -113 | -109 |
| CSCOC(=O)C(O)C#N + O = CSCOC(=O)C(O)C(N)=O | -106 | -55 |